Electron affinities of radicals (calculated, gas phase, 298.15 K, from a machine-learned potential, ±0.7 kcal/mol)

| radical | anion | electron affinity (kcal/mol) |
| --- | --- | --- |
| [O]C(=O)C1CCCCC(CCc2ncccn2)C1 | O=C([O-])C1CCCCC(CCc2ncccn2)C1 | 79.1 |
| O=C(O)[C]1CCCCC(CCc2ncccn2)C1 | O=C(O)[C-]1CCCCC(CCc2ncccn2)C1 | 39.5 |